Geometry, computed (gas phase, Å, at the energy minimum)

30
C14H12ClF3
H -1.02 0.78 3.84
H -0.22 0.82 1.52
C -0.86 0.02 1.84
H 0.62 0.55 -0.40
C 1.44 0.44 -3.04
H 4.69 1.98 -4.50
C 0.52 -0.32 -2.39
H 3.15 1.25 -4.97
H 0.02 -1.10 -2.96
C 3.14 2.26 -3.06
C 0.14 -0.21 -1.01
H 1.98 1.77 -1.42
C 2.19 1.52 -2.45
F -3.75 -1.74 5.17
C -2.09 -2.00 1.39
Cl 3.23 3.55 -5.43
H 3.61 3.06 -2.51
C -1.32 0.00 3.15
C -2.55 -2.02 2.70
H 1.61 0.22 -4.09
C -2.61 -1.05 5.01
F -2.82 0.18 5.50
H -1.23 -1.79 -1.07
H -2.39 -2.78 0.71
C 3.61 2.09 -4.46
C -1.24 -0.99 0.94
F -1.69 -1.63 5.80
C -2.16 -1.02 3.58
H -3.21 -2.81 3.04
C -0.78 -1.02 -0.45

Structure: FC(F)(F)c1ccc(/C=C/C=C\C=C/CCl)cc1

26
C8H15NO2
C -1.23 -3.97 -2.92
H -0.11 2.17 0.19
N 0.22 -1.67 -0.73
H 1.31 0.80 2.50
C 0.71 3.39 1.76
H 2.04 1.21 0.93
H 1.62 3.63 1.22
H -0.14 -2.25 0.01
C 0.76 -0.48 -0.37
H 1.05 -2.98 -2.14
H 0.63 -1.36 -2.70
O 1.29 0.30 -1.13
C -1.20 1.77 2.00
H -2.20 -4.31 -3.25
H -0.42 -4.69 -2.92
H -1.62 0.82 1.67
C 1.11 0.97 1.44
H -1.84 -2.00 -2.53
H -1.94 2.55 1.82
C 0.30 -2.19 -2.07
H 0.01 4.21 1.63
H -1.03 1.71 3.07
H 0.95 3.31 2.82
C 0.10 2.08 1.26
O 0.62 -0.29 0.96
C -1.02 -2.71 -2.53

Structure: C=CCNC(=O)OCC(C)C

38
C10H20BNO4S2
H -2.79 1.69 -3.99
H -1.09 2.28 -3.88
C 0.94 -1.50 -0.23
H 3.69 -1.56 1.41
O 0.33 -1.34 4.23
H -1.84 1.91 0.99
H 0.31 -0.98 5.12
C 0.14 -1.24 -1.50
O 2.33 -0.13 4.20
H 1.63 -2.52 2.09
H -0.51 -1.56 1.44
B 1.43 -0.92 3.54
H 0.74 -1.63 -2.33
H 2.38 0.06 -0.65
C -1.63 0.83 1.02
S 0.15 0.73 1.30
C -1.71 0.49 -1.47
C 2.82 -0.94 1.24
S -2.16 2.23 -1.77
H -2.14 0.41 1.88
H -2.45 3.42 -3.73
C 0.41 -1.07 1.15
C 2.37 -0.95 -0.24
H -2.35 -0.06 -2.15
N -2.10 0.09 -0.14
H -3.11 0.05 -0.10
H 3.10 0.08 1.53
H 0.40 0.93 -1.33
H -0.77 -1.84 -1.47
O -3.53 2.36 -1.36
C 1.60 -1.43 2.05
H 3.02 -1.55 -0.87
C -0.25 0.21 -1.83
H 1.02 -2.59 -0.15
C -2.11 2.41 -3.54
O -1.17 3.10 -1.21
H -0.15 0.37 -2.90
H 3.06 0.14 3.65

Structure: CS(=O)(=O)[C@H]1CC[C@H]2CC[C@@H](B(O)O)[C@H]2SCN1